Conformers of CC(=O)Oc1ccncc1C(=O)O (computed, isolated molecules, atoms numbered as in the SMILES, hydrogens last, machine-learned potential, ±0.004 eV)

conformer: shape | ΔE (eV)
- 1: C1-C2-O4-C5 168°; C2-O4-C5-C6 117°; C9-C10-C11-O12 173°; C10-C11-O13-H20 180° | 0.000
- 2: C1-C2-O4-C5 -176°; C2-O4-C5-C6 -117°; C9-C10-C11-O12 15°; C10-C11-O13-H20 180° | 0.056
- 3: C1-C2-O4-C5 -174°; C2-O4-C5-C6 101°; C9-C10-C11-O12 50°; C10-C11-O13-H20 4°; hydrogen bond O13-H···O3 1.91 Å | 0.194
- 4: C1-C2-O4-C5 7°; C2-O4-C5-C6 -103°; C9-C10-C11-O12 155°; C10-C11-O13-H20 178° | 0.242